# Proton affinities, computed (isolated molecules, 298.15 K, ±0.6 kcal/mol)

## C=Cc1ccc2nc(S(C)(=O)=O)[nH]c2c1

ion formed: atom | proton affinity (kcal/mol)
C=Cc1ccc2[nH+]c(S(C)(=O)=O)[nH]c2c1: N | 220.1
C=Cc1ccc2nc(S(C)(=O)=[OH+])[nH]c2c1: O | 196.2

## C=Cc1ccc2nc(SC)[nH]c2c1

C=Cc1ccc2[nH+]c(SC)[nH]c2c1: N | 229.7
C=Cc1ccc2nc([SH+]C)[nH]c2c1: S | 192.7

## C=Cc1ccc2nc([N+](=O)[O-])[nH]c2c1

C=Cc1ccc2[nH+]c([N+](=O)[O-])[nH]c2c1: N | 213.6

## C=Cc1ccc2nc[nH]c2c1

C=Cc1ccc2[nH+]c[nH]c2c1: N | 228.4

## C=Cc1nc2ccc(Br)cc2[nH]1

C=Cc1[nH]c2cc(Br)ccc2[nH+]1: N | 227.1

## C=Cc1nc2ccc(C(C)(C)C)cc2[nH]1

C=Cc1[nH]c2cc(C(C)(C)C)ccc2[nH+]1: N | 233.7

## C=Cc1nc2ccc(C)cc2[nH]1

C=Cc1[nH]c2cc(C)ccc2[nH+]1: N | 232.7

## C=Cc1nc2ccc(C3CC3)cc2[nH]1

C=Cc1[nH]c2cc(C3CC3)ccc2[nH+]1: N | 233.5

## C=Cc1nc2ccc(CC)cc2[nH]1

C=Cc1[nH]c2cc(CC)ccc2[nH+]1: N | 232.9

## C=Cc1nc2ccc(CN)cc2[nH]1

C=Cc1[nH]c2cc(CN)ccc2[nH+]1: N | 234.1
C=Cc1nc2ccc(C[NH3+])cc2[nH]1: N | 223.3

## C=Cc1nc2ccc(Cc3ccccc3)cc2[nH]1

C=Cc1[nH]c2cc(Cc3ccccc3)ccc2[nH+]1: N | 233.9

## C=Cc1nc2ccc(F)cc2[nH]1

C=Cc1[nH]c2cc(F)ccc2[nH+]1: N | 227.2